## Geometry and vibrations, computed (isolated molecules, Å, at the energy minimum)

### COc1ccc([C@@](N)(O)CCC#N)cc1, C11H14N2O2

29
COc1ccc([C@@](N)(O)CCC#N)cc1 C11H14N2O2
H -0.5053 0.7042 2.3435
H 1.0875 -1.3308 2.7369
H 1.8285 -2.3724 0.4841
H -1.2545 -2.6118 -1.1215
C 1.5270 3.9073 -1.9403
C 0.9092 -0.0194 -0.6341
O 0.9277 3.6617 -0.6820
O 0.2206 -1.6959 2.5394
C -1.8841 -1.9645 -0.5125
H 0.7203 -3.5197 0.8405
N 0.8470 -2.6098 0.4155
C 1.1336 1.2755 -1.1045
H 1.5905 1.4121 -2.0721
H -1.7888 -0.9522 -0.9050
C -1.4361 -2.0163 0.9456
H 0.9322 3.4818 -2.7499
H 2.5388 3.5005 -1.9797
N -4.3775 -2.7237 -0.7581
H -1.5816 -3.0201 1.3481
H 1.1847 -0.8592 -1.2558
C 0.7604 2.3639 -0.3237
C 0.3281 -0.2469 0.6072
C 0.1657 2.1490 0.9226
H -0.1203 3.0065 1.5144
C 0.0374 -1.6452 1.1221
H 1.5654 4.9857 -2.0473
C -0.0466 0.8612 1.3772
C -3.2759 -2.3865 -0.6591
H -2.0339 -1.3350 1.5487

Frequencies (harmonic, cm-1): 37, 41, 66, 92, 131, 134, 174, 190, 251, 263, 287, 307, 312, 363, 371, 373, 403, 430, 460, 479, 516, 543, 563, 607, 644, 692, 750, 783, 819, 834, 856, 864, 939, 966, 974, 992, 1029, 1029, 1044, 1080, 1086, 1127, 1143, 1183, 1188, 1194, 1199, 1214, 1281, 1289, 1304, 1333, 1337, 1347, 1395, 1424, 1447, 1480, 1484, 1498, 1507, 1517, 1553, 1626, 1657, 1665, 2296, 3024, 3057, 3070, 3093, 3108, 3127, 3162, 3192, 3199, 3209, 3222, 3498, 3588, 3813
Zero-point energy: 149.9 kcal/mol
Entropy at 298.15 K (vibrations below 60 cm^-1 counted as 60): 507.6 J/(mol K)
Rotational constants (GHz): 0.929, 0.321, 0.280

### COCSCC(N)=O, C4H9NO2S

17
COCSCC(N)=O C4H9NO2S
H 1.2729 -0.4323 0.1094
C 0.2534 -1.4458 1.5821
H -0.2750 2.1632 0.4080
H 1.1662 0.0861 -2.7093
H -0.3451 0.9990 -2.9179
S -1.6651 0.2182 0.3795
C 0.2194 0.3472 -2.2475
N 1.2743 -1.2389 0.7147
H 1.8387 -2.0343 0.4772
H -0.0819 0.6179 2.1259
H -1.2777 2.0285 -1.0590
O 0.5259 1.0278 -1.0398
H -0.3595 -0.5562 -2.0494
C -0.6590 -0.2523 1.8110
O 0.0834 -2.4903 2.1813
C -0.6227 1.4882 -0.3704
H -1.3482 -0.5259 2.6041

Frequencies (harmonic, cm-1): 40, 78, 103, 150, 196, 220, 236, 391, 416, 444, 475, 532, 613, 690, 730, 798, 870, 890, 926, 987, 1116, 1126, 1185, 1187, 1215, 1265, 1316, 1343, 1390, 1447, 1464, 1480, 1499, 1520, 1655, 1766, 3020, 3032, 3063, 3091, 3123, 3150, 3154, 3528, 3696
Zero-point energy: 86.7 kcal/mol
Entropy at 298.15 K (vibrations below 60 cm^-1 counted as 60): 403.2 J/(mol K)
Rotational constants (GHz): 2.590, 1.186, 0.924

### C=Cc1c(C(=O)O)cnnc1Cl, C7H5ClN2O2

17
C=Cc1c(C(=O)O)cnnc1Cl C7H5ClN2O2
C -1.3954 1.4691 0.7843
Cl -2.3617 -2.3601 -1.0156
O 1.7922 0.3815 1.4862
C -1.9055 -0.8617 -0.2940
O 1.4207 2.3200 0.4169
C -0.2980 0.6772 0.4325
H 2.2929 -1.6850 -1.7673
C 1.0569 1.2221 0.7451
H 1.6822 0.0520 -1.6167
H 0.3690 -2.4988 -0.5178
C 0.5079 -1.4397 -0.6848
N -2.9095 -0.0968 0.0814
H -1.2459 2.4438 1.2273
N -2.6554 1.0968 0.6246
C -0.5370 -0.5483 -0.1672
H 2.6342 0.8258 1.6523
C 1.5524 -0.9978 -1.3872

Frequencies (harmonic, cm-1): 42, 66, 105, 152, 161, 202, 253, 320, 322, 351, 437, 484, 541, 562, 613, 620, 676, 684, 774, 814, 842, 881, 949, 964, 1008, 1058, 1065, 1145, 1190, 1218, 1272, 1304, 1325, 1402, 1423, 1466, 1582, 1595, 1677, 1807, 3149, 3192, 3203, 3248, 3760
Zero-point energy: 71.3 kcal/mol
Entropy at 298.15 K (vibrations below 60 cm^-1 counted as 60): 431.1 J/(mol K)
Rotational constants (GHz): 1.348, 0.657, 0.476

### CC(=O)NCC(=S)OCC1CC1, C8H13NO2S

25
CC(=O)NCC(=S)OCC1CC1 C8H13NO2S
H -1.4726 -1.0159 -4.4950
H -1.8006 0.5476 -5.2412
C -1.4004 0.8637 -0.7625
C 0.6249 -0.8022 1.8174
H -2.1157 1.2938 -0.0605
C -0.7315 -0.3074 -0.0703
H 2.7275 -0.5018 4.5387
C 2.5638 -0.6128 3.4786
S -0.8439 -1.8638 -0.5416
H -2.7440 -0.1876 -1.9641
C 1.2982 -0.0393 2.9046
O -0.0708 0.1473 0.9828
O -0.2794 1.2273 -3.2469
H -3.0325 -0.2269 -4.2168
C -1.3341 0.6277 -3.1706
H 0.6372 0.4687 3.5924
H 2.9294 -1.5371 3.0563
H -0.6380 1.6128 -0.9690
C -1.9673 -0.0556 -4.3541
H 2.8215 1.5623 3.0931
H 1.3452 -1.3404 1.1999
H 3.0112 0.5128 1.6175
H -0.1033 -1.5206 2.1935
C 2.6165 0.6164 2.6173
N -2.0415 0.5310 -1.9995

Frequencies (harmonic, cm-1): 13, 22, 48, 56, 67, 74, 120, 175, 245, 255, 282, 309, 385, 436, 499, 507, 514, 590, 632, 668, 740, 782, 826, 855, 866, 929, 952, 994, 1012, 1039, 1044, 1058, 1059, 1083, 1137, 1170, 1202, 1205, 1224, 1236, 1271, 1286, 1294, 1309, 1367, 1396, 1406, 1452, 1457, 1477, 1479, 1496, 1502, 1523, 1551, 1765, 3053, 3056, 3062, 3106, 3126, 3134, 3148, 3153, 3162, 3178, 3236, 3248, 3628
Zero-point energy: 129.6 kcal/mol
Entropy at 298.15 K (vibrations below 60 cm^-1 counted as 60): 496.4 J/(mol K)
Rotational constants (GHz): 1.837, 0.338, 0.312